# Effects of one substituent (calculated, isolated molecules, 298.15 K, from a machine-learned potential, ±0.5 kcal/mol)

## Bond dissociation enthalpy

substituent: molecule, product, bond dissociation enthalpy (kcal/mol)
- H: CSCNC(C)=O, C[S] + [CH2]NC(C)=O, 67.5
- tert-butyl: CC(=O)NCSCC(C)(C)C, [CH2]NC(C)=O + CC(C)(C)C[S], 68.1
- dimethylamino: CC(=O)NCSCN(C)C, [CH2]NC(C)=O + CN(C)C[S], 68.5
- isopropyl: CC(=O)NCSCC(C)C, [CH2]NC(C)=O + CC(C)C[S], 68.9
- trifluoromethyl: CC(=O)NCSCC(F)(F)F, [CH2]NC(C)=O + FC(F)(F)C[S], 69.8
- carbamoyl: CC(=O)NCSCC(N)=O, [CH2]NC(C)=O + NC(=O)C[S], 69.8
- bromo: CC(=O)NCSCBr, [CH2]NC(C)=O + [S]CBr, 70.2
- 2-furyl: CC(=O)NCSCc1ccco1, [CH2]NC(C)=O + [S]Cc1ccco1, 71.0
- 4-chlorophenyl: CC(=O)NCSCc1ccc(Cl)cc1, [CH2]NC(C)=O + [S]Cc1ccc(Cl)cc1, 71.2
- nitro: CC(=O)NCSC[N+](=O)[O-], [CH2]NC(C)=O + O=[N+]([O-])C[S], 71.8
- cyano: CC(=O)NCSCC#N, [CH2]NC(C)=O + N#CC[S], 72.4
- acetamido: CC(=O)NCSCNC(C)=O, [CH2]NC(C)=O + CC(=O)NC[S], 73.0

## Deprotonation enthalpy

substituent: molecule, product, deprotonation enthalpy (kcal/mol)
- methylsulfonyl: COc1cccc(NCS(C)(=O)=O)c1, COc1cccc([N-]CS(C)(=O)=O)c1, 349.0
- cyano: COc1cccc(NCC#N)c1, COc1cccc([N-]CC#N)c1, 349.8
- trifluoromethyl: COc1cccc(NCC(F)(F)F)c1, COc1cccc([N-]CC(F)(F)F)c1, 351.9
- hydroxymethyl: COc1cccc(NCCO)c1, COc1cccc([N-]CCO)c1, 354.4
- formyl: COc1cccc(NCC=O)c1, COc1cccc([N-]CC=O)c1, 355.5
- fluoro: COc1cccc(NCF)c1, COc1cccc([N-]CF)c1, 356.5
- hydroxy: COc1cccc(NCO)c1, COc1cccc([N-]CO)c1, 358.6
- methoxy: COCNc1cccc(OC)c1, COC[N-]c1cccc(OC)c1, 359.8
- aminomethyl: COc1cccc(NCCN)c1, COc1cccc([N-]CCN)c1, 359.9
- methoxycarbonyl: COC(=O)CNc1cccc(OC)c1, COC(=O)C[N-]c1cccc(OC)c1, 360.8
- vinyl: C=CCNc1cccc(OC)c1, C=CC[N-]c1cccc(OC)c1, 361.4
- H: CNc1cccc(OC)c1, C[N-]c1cccc(OC)c1, 364.5

## Loss of hydrogen from the alcohol

substituent: molecule, product, reaction enthalpy (kcal/mol)
- benzyl: NC(=O)C(O)C(=O)OCCc1ccccc1, NC(=O)C(=O)C(=O)OCCc1ccccc1 + [H][H], 26.8
- methyl: CCOC(=O)C(O)C(N)=O, CCOC(=O)C(=O)C(N)=O + [H][H], 26.9
- isopropyl: CC(C)COC(=O)C(O)C(N)=O, CC(C)COC(=O)C(=O)C(N)=O + [H][H], 26.9
- acetoxy: CC(=O)OCOC(=O)C(O)C(N)=O, CC(=O)OCOC(=O)C(=O)C(N)=O + [H][H], 27.1
- vinyl: C=CCOC(=O)C(O)C(N)=O, C=CCOC(=O)C(=O)C(N)=O + [H][H], 27.2
- methylthio: CSCOC(=O)C(O)C(N)=O, CSCOC(=O)C(=O)C(N)=O + [H][H], 27.6
- bromo: NC(=O)C(O)C(=O)OCBr, NC(=O)C(=O)C(=O)OCBr + [H][H], 27.8
- cyano: N#CCOC(=O)C(O)C(N)=O, N#CCOC(=O)C(=O)C(N)=O + [H][H], 28.0
- carbamoyl: NC(=O)COC(=O)C(O)C(N)=O, NC(=O)COC(=O)C(=O)C(N)=O + [H][H], 28.0
- formyl: NC(=O)C(O)C(=O)OCC=O, NC(=O)C(=O)C(=O)OCC=O + [H][H], 28.0
- methylsulfonyl: CS(=O)(=O)COC(=O)C(O)C(N)=O, CS(=O)(=O)COC(=O)C(=O)C(N)=O + [H][H], 28.2
- methoxycarbonyl: COC(=O)COC(=O)C(O)C(N)=O, COC(=O)COC(=O)C(=O)C(N)=O + [H][H], 29.1